Geometry and vibrations of O=C(O)n1c(CCO)nnc1/C(S)=N/O, C6H8N4O4S, computed (isolated molecules, Å, at the energy minimum):

23
O=C(O)n1c(CCO)nnc1/C(S)=N/O C6H8N4O4S
C -0.172 0.908 0.424
N 0.178 0.502 -1.673
H 0.504 -2.832 0.322
O -0.166 -0.855 2.549
N -0.115 1.469 -0.754
C 0.296 -0.638 -1.051
C -0.623 3.168 1.359
H 0.300 1.521 2.400
C 0.615 -1.841 -1.833
O 0.325 -2.589 1.275
H 0.577 -0.381 -3.532
C 0.071 -1.326 1.477
H -0.826 3.686 2.294
N 0.738 -2.968 -1.233
H 0.316 3.554 0.956
O -1.701 3.460 0.497
S 0.815 -1.702 -3.557
H 1.094 -4.772 -1.531
N 0.079 -0.455 0.314
O 1.036 -4.000 -2.101
C -0.484 1.681 1.661
H -1.453 3.110 -0.365
H -1.404 1.299 2.102

Frequencies (harmonic, cm-1): 14, 54, 56, 90, 136, 176, 188, 218, 245, 248, 279, 301, 317, 358, 386, 391, 435, 468, 510, 546, 569, 636, 680, 689, 712, 716, 770, 779, 886, 890, 904, 952, 1019, 1054, 1074, 1101, 1115, 1133, 1207, 1218, 1250, 1308, 1317, 1367, 1400, 1407, 1441, 1443, 1466, 1509, 1512, 1517, 1563, 1677, 1866, 2653, 3008, 3033, 3073, 3110, 3118, 3784, 3820
Zero-point energy: 101.7 kcal/mol
Entropy at 298.15 K (vibrations below 60 cm^-1 counted as 60): 497.6 J/(mol K)
Rotational constants (GHz): 0.920, 0.347, 0.256